**Bonds broken and formed, computed (gas phase, 298.15 K, bond dissociation enthalpies in kJ/mol, ±2 kJ/mol)**

CCC1CCC(=O)C(c2ccccc2)C1 + OO → Oc1ccccc1 + CCC1CCC(=O)C(O)C1
Broken: C-C in CCC1CCC(=O)C(c2ccccc2)C1 388.0, O-O in OO 209.5
Formed: C-O in Oc1ccccc1 465.9, C-O in CCC1CCC(=O)C(O)C1 375.4
ΔH = 597.5 - 841.3 = -243.8 kJ/mol

CCC1CCC(=O)CC1 + [H][H] → C + CC1CCC(=O)CC1
Broken: C-C in CCC1CCC(=O)CC1 373.9, H-H in [H][H] 435.4
Formed: C-H in C 438.0, C-H in CC1CCC(=O)CC1 426.6
ΔH = 809.3 - 864.6 = -55.3 kJ/mol